Calculated geometry (isolated molecules, Å, at the energy minimum):

19
C6H9F2NO
H -1.6578 0.8367 -2.6608
H -0.6498 0.2808 3.0601
H -0.6900 -1.7793 -0.5856
C 0.4163 0.0731 1.1975
H -0.8737 2.1885 -1.6724
N 0.8933 -0.9896 1.7229
H 1.7333 0.3112 -0.4292
H 2.0746 -2.3820 1.4127
O 1.7882 -1.6388 0.8766
H -1.0922 -1.4406 -2.2743
F -1.7612 0.8818 1.5130
H 0.5931 -1.6653 -1.7705
C -0.2549 0.2233 -1.2175
H 0.7391 1.7303 -0.0701
C -0.9645 1.1326 -1.8859
C -0.3719 -1.2464 -1.4831
C 0.7329 0.6445 -0.1531
C -0.5429 0.7835 2.1025
F -0.1118 2.0556 2.3172
SMILES: C=C(C)C/C(=N\O)C(F)F

20
C6H11NOS
H -3.3949 1.1652 0.5105
H 0.8166 -2.9557 0.3549
C -1.0837 1.3702 -2.3043
H 0.0700 -2.3089 1.8240
C 0.6882 0.3992 1.2802
N -1.6159 0.7655 0.8439
C 2.4957 -0.9546 0.2601
O -2.5893 1.3551 0.0243
H 1.4782 1.1487 1.3471
S 0.1242 1.7845 -1.0257
H -1.9743 1.9809 -2.2291
H -0.5677 1.5578 -3.2430
H 0.2766 0.2424 2.2781
H 2.9007 -1.8815 -0.1223
H -0.5876 -1.8791 0.2602
C -0.4227 0.9442 0.4170
C 1.2547 -0.8912 0.7433
H -1.3442 0.3181 -2.2435
C 0.3431 -2.0798 0.7925
H 3.1320 -0.0809 0.2316
SMILES: C=C(C)C/C(=N/O)SC

20
C6H11NOS
C -0.8539 -0.5381 -2.5727
H 0.3722 1.4572 -1.5332
C -1.4104 1.5859 2.4915
N 0.9206 0.4198 1.5107
C 0.2604 0.7833 0.4762
H -1.1018 0.4241 -2.9992
C 0.6589 0.5746 -0.9617
H -0.1856 -2.7783 -1.4130
H 1.7429 0.4727 -0.9971
H -1.3253 -1.4116 -3.0012
H -2.3431 2.0953 2.7208
H 1.4274 -2.1528 -1.0223
H 2.5162 -0.3976 2.0090
H 0.1255 -1.9671 0.1305
S -1.2752 1.5900 0.7002
H -0.5737 2.1153 2.9367
C 0.0000 -0.6479 -1.5540
O 2.1266 -0.2262 1.1491
H -1.4381 0.5668 2.8656
C 0.3565 -1.9653 -0.9357
SMILES: C=C(C)C/C(=N\O)SC

28
C8H17NOSi
C -2.4060 0.5461 -0.2318
H 0.0794 -0.4068 3.0481
C 2.7954 -0.5940 1.1294
H -1.4654 -0.3521 -3.1428
H -0.2270 2.3306 -1.4505
C -1.6254 0.7228 -1.2996
H 0.3416 -2.1058 2.6333
C -0.0164 -1.1466 2.2550
H -2.0639 0.7838 0.7657
H -2.0034 1.3078 -3.3247
C 0.4087 1.0828 0.1562
H 3.3638 -0.2600 0.2604
Si 0.9686 -0.6358 0.7576
H 3.0103 0.0807 1.9555
H -0.3898 -1.8478 -0.9355
H 0.3976 0.7683 -1.9513
H 1.2564 -1.5847 -1.5256
O 1.0960 1.9178 2.1018
H 3.1479 -1.5925 1.3939
C -2.0898 0.4221 -2.6922
H -3.1244 0.0867 -2.7065
C 0.6610 -1.8320 -0.6454
N 0.5210 2.1649 0.8333
H -3.4163 0.1760 -0.3403
H 1.1344 2.7981 2.4816
H -1.0730 -1.2559 2.0092
H 0.9386 -2.8415 -0.3364
C -0.2196 1.2670 -1.1985
SMILES: C=C(C)C/C(=N/O)[Si](C)(C)C

28
C8H17NOSi
H 1.8129 2.6888 1.1877
H -0.8967 -2.9731 -0.4418
C -1.1273 -2.3035 -1.2594
H 3.0732 1.6049 1.7932
C 1.9805 0.2050 -0.9523
H 1.5063 -0.5917 -1.5261
H 1.5714 1.8197 2.6999
H 1.8547 1.1399 -1.5002
C -1.6088 -0.4846 0.3597
H 2.5129 -1.4772 1.8384
C -1.5016 -1.0413 -1.0392
H 1.0491 -2.1169 1.0967
H 3.0492 -0.0086 -0.8920
H -1.0553 -2.6985 -2.2637
C -1.8304 -0.0928 -2.1520
N -0.9394 1.8872 0.5805
C -0.6239 0.6443 0.5709
C 1.9950 1.7438 1.6983
H -2.6201 -0.1207 0.5368
Si 1.2334 0.3337 0.7532
C 1.4533 -1.2800 1.6674
H -2.8535 0.2721 -2.0513
H -1.1820 0.7844 -2.1145
H 0.9582 -1.2596 2.6394
H -1.3938 -1.2758 1.0785
O -2.3211 2.1080 0.3694
H -1.7178 -0.5704 -3.1229
H -2.3785 3.0630 0.4455
SMILES: C=C(C)C/C(=N\O)[Si](C)(C)C

27
C12H12N2O
C -0.2135 -0.1786 -1.1962
H 1.8656 -0.1178 -0.7651
H 2.9046 -2.9902 -1.1330
C -1.6267 1.7694 -0.5054
C -0.5835 0.8774 -0.2294
H 2.5301 -3.5712 0.4949
C 0.1058 0.9937 0.9793
C 0.1192 -2.5710 0.3756
H 0.2049 -3.4581 0.9874
N -1.1118 -0.4794 -2.0629
C 1.1298 -0.8410 -1.1252
H -2.7746 3.4425 0.1889
C -1.9735 2.7511 0.4055
H 3.2696 -1.9823 0.2558
H 0.2947 2.0580 2.8355
H -2.1556 1.6841 -1.4425
H 0.8996 0.3006 1.2179
H -0.8600 -2.1216 0.2832
C -0.2372 1.9744 1.8992
C 2.5451 -2.6931 -0.1462
H 1.4341 -1.1217 -2.1343
O -0.6834 -1.4873 -2.9269
N -1.9148 4.7014 3.3199
C 1.1852 -2.0704 -0.2486
C -1.2774 2.8569 1.6134
H -1.4460 -1.6029 -3.4979
C -1.6305 3.8772 2.5573
SMILES: C=C(C)C/C(=N\O)c1ccc(C#N)cc1